Conformers, computed (isolated molecules, atoms numbered as in the SMILES, hydrogens last, from a machine-learned potential, ±0.4 kJ/mol)

c1ccc(NCc2ccc3ccc4snnc4c3c2)cc1:

{"conformer": "1", "shape": "C3-C4-N5-C6 -19°; C4-N5-C6-C7 80°; N5-C6-C7-C8 25°", "delta_e_kj_per_mol": 0.0}
{"conformer": "2", "shape": "C3-C4-N5-C6 19°; C4-N5-C6-C7 -80°; N5-C6-C7-C8 -33°", "delta_e_kj_per_mol": 0.1}
{"conformer": "3", "shape": "C3-C4-N5-C6 164°; C4-N5-C6-C7 83°; N5-C6-C7-C8 -165°", "delta_e_kj_per_mol": 1.2}
{"conformer": "4", "shape": "C3-C4-N5-C6 -161°; C4-N5-C6-C7 -85°; N5-C6-C7-C8 173°", "delta_e_kj_per_mol": 1.5}
{"conformer": "5", "shape": "C3-C4-N5-C6 21°; C4-N5-C6-C7 174°; N5-C6-C7-C8 68°", "delta_e_kj_per_mol": 1.9}

c1ccc(NCc2cccc3ccncc23)cc1:

{"conformer": "1", "shape": "C3-C4-N5-C6 21°; C4-N5-C6-C7 -86°; N5-C6-C7-C8 -6°", "delta_e_kj_per_mol": 0.0}
{"conformer": "2", "shape": "C3-C4-N5-C6 -20°; C4-N5-C6-C7 -173°; N5-C6-C7-C8 109°", "delta_e_kj_per_mol": 0.4}
{"conformer": "3", "shape": "C3-C4-N5-C6 21°; C4-N5-C6-C7 165°; N5-C6-C7-C8 106°", "delta_e_kj_per_mol": 2.1}
{"conformer": "4", "shape": "C3-C4-N5-C6 159°; C4-N5-C6-C7 -163°; N5-C6-C7-C8 -106°", "delta_e_kj_per_mol": 2.1}

c1ccc(NCc2cccnc2)cc1:

{"conformer": "1", "shape": "C3-C4-N5-C6 162°; C4-N5-C6-C7 83°; N5-C6-C7-C8 24°", "delta_e_kj_per_mol": 0.0}
{"conformer": "2", "shape": "C3-C4-N5-C6 18°; C4-N5-C6-C7 176°; N5-C6-C7-C8 61°", "delta_e_kj_per_mol": 1.2}
{"conformer": "3", "shape": "C3-C4-N5-C6 18°; C4-N5-C6-C7 175°; N5-C6-C7-C8 66°", "delta_e_kj_per_mol": 1.3}
{"conformer": "4", "shape": "C3-C4-N5-C6 -14°; C4-N5-C6-C7 -63°; N5-C6-C7-C8 -15°", "delta_e_kj_per_mol": 2.0}
{"conformer": "5", "shape": "C3-C4-N5-C6 -20°; C4-N5-C6-C7 82°; N5-C6-C7-C8 -155°", "delta_e_kj_per_mol": 2.8}

c1ccc(NCc2ccnc3ccccc23)cc1:

{"conformer": "1", "shape": "C3-C4-N5-C6 20°; C4-N5-C6-C7 -87°; N5-C6-C7-C8 -5°", "delta_e_kj_per_mol": 0.0}
{"conformer": "2", "shape": "C3-C4-N5-C6 160°; C4-N5-C6-C7 -163°; N5-C6-C7-C8 -107°", "delta_e_kj_per_mol": 2.8}
{"conformer": "3", "shape": "C3-C4-N5-C6 156°; C4-N5-C6-C7 -155°; N5-C6-C7-C8 -109°", "delta_e_kj_per_mol": 2.9}

c1ccc(NCc2nnc[nH]2)cc1:

{"conformer": "1", "shape": "C3-C4-N5-C6 164°; C4-N5-C6-C7 80°; N5-C6-C7-N8 -155°", "delta_e_kj_per_mol": 0.0}
{"conformer": "2", "shape": "C3-C4-N5-C6 153°; C4-N5-C6-C7 -69°; N5-C6-C7-N8 -123°", "delta_e_kj_per_mol": 2.2}
{"conformer": "3", "shape": "C3-C4-N5-C6 -165°; C4-N5-C6-C7 -177°; N5-C6-C7-N8 -133°", "delta_e_kj_per_mol": 7.1}

c1ccc(NCc2nncc3c2CCC3)cc1:

{"conformer": "1", "shape": "C3-C4-N5-C6 -19°; C4-N5-C6-C7 -164°; N5-C6-C7-N8 15°", "delta_e_kj_per_mol": 0.0}
{"conformer": "2", "shape": "C3-C4-N5-C6 158°; C4-N5-C6-C7 -51°; N5-C6-C7-N8 134°", "delta_e_kj_per_mol": 1.2}
{"conformer": "3", "shape": "C3-C4-N5-C6 168°; C4-N5-C6-C7 77°; N5-C6-C7-N8 -134°", "delta_e_kj_per_mol": 1.7}
{"conformer": "4", "shape": "C3-C4-N5-C6 -166°; C4-N5-C6-C7 -80°; N5-C6-C7-N8 130°", "delta_e_kj_per_mol": 3.5}
{"conformer": "5", "shape": "C3-C4-N5-C6 -57°; C4-N5-C6-C7 -65°; N5-C6-C7-N8 -67°", "delta_e_kj_per_mol": 3.8}